**Computed bond lengths and angles (gas phase, atoms numbered as in the SMILES, hydrogens last)**

COC(=O)NC[C@@]1(OC(=O)[C@@H]2CC[C@H]3C[C@H]3C2)CCCN1

| bond | length (Å) |
| --- | --- |
| C1-O2 | 1.428 |
| O2-C3 | 1.355 |
| C3=O4 | 1.209 |
| C3-N5 | 1.355 |
| N5-C6 | 1.447 |
| C6-C7 | 1.516 |
| C7-O8 | 1.494 |
| O8-C9 | 1.339 |
| C9=O10 | 1.209 |
| C9-C11 | 1.521 |
| C11-C12 | 1.530 |
| C12-C13 | 1.528 |
| C13-C14 | 1.513 |
| C14-C15 | 1.499 |
| C15-C16 | 1.505 |
| C16-C17 | 1.522 |
| C7-C18 | 1.526 |
| C18-C19 | 1.544 |
| C19-C20 | 1.533 |
| C20-N21 | 1.461 |
| N21-C7 | 1.419 |
| C17-C11 | 1.527 |
| C16-C14 | 1.519 |

| angle | value (degrees) |
| --- | --- |
| C1-O2-C3 | 113.7 |
| O2-C3-O4 | 124.0 |
| O2-C3-N5 | 109.8 |
| O4-C3-N5 | 126.2 |
| C3-N5-C6 | 121.5 |
| N5-C6-C7 | 110.0 |
| C6-C7-O8 | 107.7 |
| C6-C7-C18 | 116.3 |
| C6-C7-N21 | 112.3 |
| O8-C7-C18 | 110.5 |
| O8-C7-N21 | 106.1 |
| C18-C7-N21 | 103.5 |
| C7-O8-C9 | 120.9 |
| O8-C9-O10 | 124.4 |

COC(=O)NC[C@@H]1CCCCO1

| bond | length (Å) |
| --- | --- |
| C1-O2 | 1.428 |
| O2-C3 | 1.352 |
| C3=O4 | 1.211 |
| C3-N5 | 1.353 |
| N5-C6 | 1.444 |
| C6-C7 | 1.518 |
| C7-C8 | 1.520 |
| C8-C9 | 1.525 |
| C9-C10 | 1.524 |
| C10-C11 | 1.517 |
| C11-O12 | 1.419 |
| O12-C7 | 1.423 |

| angle | value (degrees) |
| --- | --- |
| C1-O2-C3 | 113.9 |
| O2-C3-O4 | 123.9 |
| O2-C3-N5 | 110.2 |
| O4-C3-N5 | 125.9 |
| C3-N5-C6 | 121.4 |
| N5-C6-C7 | 112.5 |
| C6-C7-C8 | 113.7 |
| C6-C7-O12 | 105.9 |
| C8-C7-O12 | 111.2 |
| C7-C8-C9 | 110.4 |
| C8-C9-C10 | 109.7 |
| C9-C10-C11 | 109.7 |
| C10-C11-O12 | 111.6 |
| C11-O12-C7 | 112.4 |